Tautomers, calculated (isolated molecules, 298.15 K, ±0.6 kcal/mol):

tautomer A,tautomer B,ΔH (A to B) (kcal/mol),ΔG (A to B) (kcal/mol)
CC(C)(C)c1nc2cc(F)ccc2[nH]1,CC(C)(C)c1nc2ccc(F)cc2[nH]1,0.0,-0.1